Computed enthalpies of isomers (gas phase, 298.15 K, ±0.014 eV):

C11H13NO3S:

isomer	relative enthalpy (eV)
CS(=O)(=O)C/C=C/c1cccc(C(N)=O)c1	0.054
CS(=O)(=O)C/C=C\c1cccc(C(N)=O)c1	0.000

C6H13BrO:

isomer	relative enthalpy (eV)
CCC[C@H](Br)COC	0.621
CC(C)(C)COCBr	0.376
CCC[C@H](Br)CCO	0.197
CC(C)[C@H](Br)CCO	0.136
CC(C)(C)C[C@H](O)Br	0.000